## Vibrations of C=C[C@@H](S/C=C\CO)c1ccccc1, C12H14OS (computed, gas phase, harmonic)

Vibrational wavenumbers, cm⁻¹: 21, 44, 64, 74, 85, 111, 148, 168, 221, 250, 270, 316, 357, 395, 400, 412, 500, 533, 554, 579, 625, 658, 712, 744, 747, 774, 795, 860, 861, 929, 942, 951, 966, 988, 989, 1007, 1009, 1018, 1049, 1060, 1070, 1095, 1148, 1173, 1194, 1200, 1206, 1228, 1259, 1280, 1324, 1341, 1351, 1368, 1394, 1420, 1459, 1488, 1507, 1530, 1631, 1649, 1659, 1688, 3052, 3060, 3102, 3141, 3146, 3163, 3164, 3173, 3178, 3190, 3198, 3209, 3241, 3788
Zero-point energy: 143.9 kcal/mol
Entropy at 298.15 K (vibrations below 60 cm^-1 counted as 60): 503.2 J/(mol K)
Rotational constants (GHz): 0.729, 0.574, 0.388